# Proton affinities (calculated, isolated molecules, 298.15 K, machine-learned potential, ±0.03 eV)

## C#Cc1ccc(OC)cn1

ion formed	atom	proton affinity (eV)
C#Cc1ccc(OC)c[nH+]1	N	9.784
C#Cc1ccc([OH+]C)cn1	O	7.797

## Cc1ccc(C=CC2CC2OC(F)(F)F)cc1

ion formed	atom	proton affinity (eV)
Cc1ccc(C=CC2CC2[OH+]C(F)(F)F)cc1	O	7.687

## CSC(Br)NC(=O)c1ccccc1

ion formed	atom	proton affinity (eV)
CSC(Br)NC(=[OH+])c1ccccc1	O	9.148
C[SH+]C(Br)NC(=O)c1ccccc1	S	8.732

## OCCc1cccc(Cc2cccs2)c1

ion formed	atom	proton affinity (eV)
[OH2+]CCc1cccc(Cc2cccs2)c1	O	8.719

## CC(C)(C)C1CCNc2ccc(NO)cc2C1

ion formed	atom	proton affinity (eV)
CC(C)(C)C1CC[NH2+]c2ccc(NO)cc2C1	N	9.909
CC(C)(C)C1CCNc2ccc([NH2+]O)cc2C1	N	9.484

## CCc1coc(Br)n1

ion formed	atom	proton affinity (eV)
CCc1coc(Br)[nH+]1	N	9.221